Bond dissociation enthalpy by substituent (computed, isolated molecules, 298.15 K, ±0.5 kcal/mol)

substituent      molecule                 product                           bond dissociation enthalpy (kcal/mol)
tert-butyl       CC(C)(C)CSCC(F)(F)F      CC(C)(C)C[S] + [CH2]C(F)(F)F      73.6
hydroxymethyl    OCCSCC(F)(F)F            OCC[S] + [CH2]C(F)(F)F            73.8
H                CSCC(F)(F)F              C[S] + [CH2]C(F)(F)F              73.9
isopropyl        CC(C)CSCC(F)(F)F         CC(C)C[S] + [CH2]C(F)(F)F         74.1
carbamoyl        NC(=O)CSCC(F)(F)F        NC(=O)C[S] + [CH2]C(F)(F)F        74.2
ethyl            CCCSCC(F)(F)F            CCC[S] + [CH2]C(F)(F)F            74.2
aminomethyl      NCCSCC(F)(F)F            NCC[S] + [CH2]C(F)(F)F            74.3
methyl           CCSCC(F)(F)F             CC[S] + [CH2]C(F)(F)F             74.4
fluoro           FCSCC(F)(F)F             FC[S] + [CH2]C(F)(F)F             74.5
dimethylamino    CN(C)CSCC(F)(F)F         CN(C)C[S] + [CH2]C(F)(F)F         74.6
amino            NCSCC(F)(F)F             NC[S] + [CH2]C(F)(F)F             74.9
trifluoromethyl  FC(F)(F)CSCC(F)(F)F      [CH2]C(F)(F)F + FC(F)(F)C[S]      75.0
acetoxy          CC(=O)OCSCC(F)(F)F       CC(=O)OC[S] + [CH2]C(F)(F)F       75.2
cyclopropyl      FC(F)(F)CSCC1CC1         [CH2]C(F)(F)F + [S]CC1CC1         75.3
methoxymethyl    COCCSCC(F)(F)F           COCC[S] + [CH2]C(F)(F)F           75.4
hydroxy          OCSCC(F)(F)F             OC[S] + [CH2]C(F)(F)F             75.4
methoxy          COCSCC(F)(F)F            COC[S] + [CH2]C(F)(F)F            75.5
formyl           O=CCSCC(F)(F)F           O=CC[S] + [CH2]C(F)(F)F           75.5
mercapto         FC(F)(F)CSCS             [CH2]C(F)(F)F + [S]CS             75.5
benzyl           FC(F)(F)CSCCc1ccccc1     [CH2]C(F)(F)F + [S]CCc1ccccc1     75.6
methylthio       CSCSCC(F)(F)F            CSC[S] + [CH2]C(F)(F)F            75.6
chloro           FC(F)(F)CSCCl            [CH2]C(F)(F)F + [S]CCl            75.9
methoxycarbonyl  COC(=O)CSCC(F)(F)F       COC(=O)C[S] + [CH2]C(F)(F)F       75.9
carboxy          O=C(O)CSCC(F)(F)F        O=C(O)C[S] + [CH2]C(F)(F)F        75.9
nitro            O=[N+]([O-])CSCC(F)(F)F  O=[N+]([O-])C[S] + [CH2]C(F)(F)F  76.0
acetyl           CC(=O)CSCC(F)(F)F        CC(=O)C[S] + [CH2]C(F)(F)F        76.1
bromo            FC(F)(F)CSCBr            [CH2]C(F)(F)F + [S]CBr            76.1
methylsulfinyl   CS(=O)CSCC(F)(F)F        CS(=O)C[S] + [CH2]C(F)(F)F        76.3
ethynyl          C#CCSCC(F)(F)F           C#CC[S] + [CH2]C(F)(F)F           76.5
cyano            N#CCSCC(F)(F)F           N#CC[S] + [CH2]C(F)(F)F           76.5
vinyl            C=CCSCC(F)(F)F           C=CC[S] + [CH2]C(F)(F)F           76.6
acetamido        CC(=O)NCSCC(F)(F)F       CC(=O)NC[S] + [CH2]C(F)(F)F       76.7
phenyl           FC(F)(F)CSCc1ccccc1      [CH2]C(F)(F)F + [S]Cc1ccccc1      77.1
methylsulfonyl   CS(=O)(=O)CSCC(F)(F)F    CS(=O)(=O)C[S] + [CH2]C(F)(F)F    77.1

substituent     molecule                      product                               bond dissociation enthalpy (kcal/mol)
dimethylamino   CC(CC(=O)O)OC(=O)CN(C)C       C[CH]OC(=O)CN(C)C + [CH2]C(=O)O       85.1
cyclopropyl     CC(CC(=O)O)OC(=O)CC1CC1       C[CH]OC(=O)CC1CC1 + [CH2]C(=O)O       85.2
H               CC(=O)OC(C)CC(=O)O            C[CH]OC(C)=O + [CH2]C(=O)O            85.2
mercapto        CC(CC(=O)O)OC(=O)CS           C[CH]OC(=O)CS + [CH2]C(=O)O           85.6
bromo           CC(CC(=O)O)OC(=O)CBr          C[CH]OC(=O)CBr + [CH2]C(=O)O          85.7
methylsulfonyl  CC(CC(=O)O)OC(=O)CS(C)(=O)=O  C[CH]OC(=O)CS(C)(=O)=O + [CH2]C(=O)O  86.2

substituent      molecule            product                      bond dissociation enthalpy (kcal/mol)
vinyl            C=CCC(C)C           C=C[CH]C(C)C + [H]           85.8
phenyl           CC(C)Cc1ccccc1      CC(C)[CH]c1ccccc1 + [H]      88.7
ethynyl          C#CCC(C)C           C#C[CH]C(C)C + [H]           89.6
formyl           CC(C)CC=O           CC(C)[CH]C=O + [H]           90.9
acetyl           CC(=O)CC(C)C        CC(=O)[CH]C(C)C + [H]        92.2
amino            CC(C)CN             CC(C)[CH]N + [H]             92.3
dimethylamino    CC(C)CN(C)C         CC(C)[CH]N(C)C + [H]         92.5
methylthio       CSCC(C)C            CS[CH]C(C)C + [H]            93.1
cyano            CC(C)CC#N           CC(C)[CH]C#N + [H]           93.8
acetamido        CC(=O)NCC(C)C       CC(=O)N[CH]C(C)C + [H]       94.0
mercapto         CC(C)CS             CC(C)[CH]S + [H]             94.1
carboxy          CC(C)CC(=O)O        CC(C)[CH]C(=O)O + [H]        94.4
methoxycarbonyl  COC(=O)CC(C)C       COC(=O)[CH]C(C)C + [H]       94.5
carbamoyl        CC(C)CC(N)=O        CC(C)[CH]C(N)=O + [H]        94.7
hydroxy          CC(C)CO             CC(C)[CH]O + [H]             95.2
methoxy          COCC(C)C            CO[CH]C(C)C + [H]            95.4
cyclopropyl      CC(C)CC1CC1         CC(C)[CH]C1CC1 + [H]         97.2
nitro            CC(C)C[N+](=O)[O-]  CC(C)[CH][N+](=O)[O-] + [H]  97.2
tert-butyl       CC(C)CC(C)(C)C      CC(C)[CH]C(C)(C)C + [H]      97.6
chloro           CC(C)CCl            CC(C)[CH]Cl + [H]            97.9
acetoxy          CC(=O)OCC(C)C       CC(=O)O[CH]C(C)C + [H]       98.3
methyl           CCC(C)C             C[CH]C(C)C + [H]             98.8
bromo            CC(C)CBr            CC(C)[CH]Br + [H]            99.2
ethyl            CCCC(C)C            CC[CH]C(C)C + [H]            99.2
hydroxymethyl    CC(C)CCO            CC(C)[CH]CO + [H]            99.3
aminomethyl      CC(C)CCN            CC(C)[CH]CN + [H]            99.4
isopropyl        CC(C)CC(C)C         CC(C)[CH]C(C)C + [H]         99.4
fluoro           CC(C)CF             CC(C)[CH]F + [H]             99.5
benzyl           CC(C)CCc1ccccc1     CC(C)[CH]Cc1ccccc1 + [H]     99.7
methylsulfonyl   CC(C)CS(C)(=O)=O    CC(C)[CH]S(C)(=O)=O + [H]    100.2
trifluoromethyl  CC(C)CC(F)(F)F      CC(C)[CH]C(F)(F)F + [H]      101.6
H                CC(C)C (isobutane)  [CH2]C(C)C + [H]             101.8